**Vibrations of CSC/C(O)=C/CN, C5H11NOS (calculated, isolated molecules, harmonic)**

Vibrational wavenumbers, cm⁻¹: 47, 77, 91, 153, 168, 235, 257, 288, 339, 374, 456, 604, 700, 720, 741, 782, 842, 859, 879, 926, 969, 983, 1010, 1041, 1109, 1176, 1191, 1206, 1278, 1329, 1356, 1388, 1423, 1450, 1471, 1484, 1497, 1516, 1648, 1726, 3016, 3047, 3049, 3053, 3127, 3136, 3162, 3202, 3422, 3501, 3591
Zero-point energy: 425 kJ/mol
Entropy at 298.15 K (vibrations below 60 cm^-1 counted as 60): 410.0 J/(mol K)
Rotational constants (GHz): 3.597, 0.844, 0.769